Vibrations, calculated (isolated molecules, harmonic)

**CC(C)(C)c1ccc(/N=C\c2cnnc3c2SCC3)c(CN)c1, C18H22N4S**

Harmonic vibrations (cm^-1): 26, 28, 33, 51, 80, 88, 106, 123, 149, 153, 166, 187, 215, 234, 248, 270, 272, 296, 318, 328, 333, 343, 349, 378, 382, 425, 441, 448, 474, 481, 507, 514, 539, 541, 572, 614, 640, 655, 671, 691, 725, 750, 773, 792, 823, 832, 851, 874, 890, 904, 919, 924, 945, 952, 955, 962, 963, 968, 992, 996, 1011, 1048, 1054, 1064, 1109, 1113, 1143, 1145, 1154, 1178, 1192, 1212, 1234, 1244, 1245, 1246, 1268, 1293, 1301, 1320, 1322, 1325, 1370, 1382, 1396, 1399, 1401, 1426, 1429, 1430, 1448, 1475, 1487, 1490, 1494, 1494, 1495, 1508, 1513, 1523, 1531, 1567, 1599, 1612, 1650, 1667, 1675, 3026, 3028, 3032, 3046, 3047, 3072, 3093, 3101, 3104, 3108, 3109, 3110, 3113, 3116, 3127, 3144, 3162, 3170, 3181, 3210, 3489, 3573
Zero-point energy: 10.167 eV
Entropy at 298.15 K (vibrations below 60 cm^-1 counted as 60): 633.7 J/(mol K)
Rotational constants (GHz): 0.351, 0.181, 0.151

**CC(=O)C[C@H]1CC[C@@H](C2CCC2)CC1, C13H22O**

Harmonic vibrations (cm^-1): 36, 47, 58, 83, 116, 128, 134, 162, 202, 242, 301, 334, 351, 384, 404, 431, 456, 475, 490, 593, 611, 662, 786, 788, 795, 801, 829, 867, 876, 908, 915, 939, 949, 963, 964, 981, 1004, 1016, 1026, 1046, 1064, 1094, 1106, 1118, 1146, 1162, 1188, 1196, 1200, 1218, 1222, 1241, 1257, 1262, 1266, 1282, 1290, 1296, 1308, 1327, 1334, 1364, 1377, 1380, 1383, 1389, 1395, 1415, 1423, 1456, 1474, 1481, 1486, 1488, 1489, 1494, 1499, 1508, 1517, 1774, 2973, 3007, 3010, 3015, 3018, 3024, 3026, 3041, 3046, 3050, 3058, 3060, 3063, 3066, 3066, 3073, 3085, 3109, 3112, 3112, 3129, 3162
Zero-point energy: 8.916 eV
Entropy at 298.15 K (vibrations below 60 cm^-1 counted as 60): 503.1 J/(mol K)
Rotational constants (GHz): 1.600, 0.292, 0.281